Computed tautomeric equilibria (isolated molecules, 298.15 K, ±0.018 eV)

{"tautomer_a": "C=COC(=O)CC", "tautomer_b": "C=COC(O)=CC", "delta_h_a_to_b_ev": 1.099, "delta_g_a_to_b_ev": 1.094, "b_at_equilibrium": "<1"}
{"tautomer_a": "COC(=S)CCF", "tautomer_b": "COC(S)=CCF", "delta_h_a_to_b_ev": 0.609, "delta_g_a_to_b_ev": 0.577, "b_at_equilibrium": "<1"}
{"tautomer_a": "O=[N+]([O-])CSC[N+](=O)[O-]", "tautomer_b": "[O-][N+](O)=CSC=[N+]([O-])O", "delta_h_a_to_b_ev": 0.995, "delta_g_a_to_b_ev": 0.986, "b_at_equilibrium": "<1"}
{"tautomer_a": "O=[N+]([O-])CSC[N+](=O)[O-]", "tautomer_b": "O=[N+]([O-])CSC=[N+]([O-])O", "delta_h_a_to_b_ev": 0.456, "delta_g_a_to_b_ev": 0.439, "b_at_equilibrium": "<1"}
{"tautomer_a": "CC(=O)OCOC=CN", "tautomer_b": "C=C(O)OCOCC=N", "delta_h_a_to_b_ev": 1.054, "delta_g_a_to_b_ev": 1.115, "b_at_equilibrium": "<1"}
{"tautomer_a": "CC(=O)OCOC=CN", "tautomer_b": "C=C(O)OCOC=CN", "delta_h_a_to_b_ev": 1.089, "delta_g_a_to_b_ev": 1.109, "b_at_equilibrium": "<1"}
{"tautomer_a": "CC(=O)OCOC=CN", "tautomer_b": "CC(=O)OCOCC=N", "delta_h_a_to_b_ev": 0.114, "delta_g_a_to_b_ev": 0.081, "b_at_equilibrium": 4}